Electron affinities of radicals (calculated, isolated molecules, 298.15 K, machine-learned potential, ±0.6 kcal/mol)

radical: anion | electron affinity (kcal/mol)
- [CH2]C(=O)Oc1cccnc1OC(C)=O: [CH2-]C(=O)Oc1cccnc1OC(C)=O | 56.4
- [CH2]C(=O)Oc1ncccc1OC(C)=O: [CH2-]C(=O)Oc1ncccc1OC(C)=O | 56.1
- [CH2]C(=O)Oc1cccnc1S: [CH2-]C(=O)Oc1cccnc1S | 58.5
- CC(=O)Oc1cccnc1[S]: CC(=O)Oc1cccnc1[S-] | 66.2
- [CH2]C(=O)Oc1ncccc1C#N: [CH2-]C(=O)Oc1ncccc1C#N | 56.4
- [CH2]C(=O)Oc1ncccc1C(N)=O: [CH2-]C(=O)Oc1ncccc1C(N)=O | 61.9
- CC(=O)Oc1ncccc1C([NH])=O: CC(=O)Oc1ncccc1C([NH-])=O | 78.4
- [CH2]C(=O)Oc1ncccc1Cc1ccccc1: [CH2-]C(=O)Oc1ncccc1Cc1ccccc1 | 52.8
- [CH2]C(=O)Oc1ncccc1Cl: [CH2-]C(=O)Oc1ncccc1Cl | 51.6